Calculated reaction enthalpies from bond strengths (gas phase, 298.15 K, bond dissociation enthalpies in kcal/mol, ±0.4 kcal/mol)

[N-]=[N+]=NCF + O (water) -> [N-]=[N+]=NCO + F (hydrogen fluoride)
Broken: C-F in [N-]=[N+]=NCF 105.9, O-H in O (water) 118.6
Formed: C-O in [N-]=[N+]=NCO 89.3, F-H in F (hydrogen fluoride) 136.3
ΔH = 224.5 - 225.6 = -1.1 kcal/mol